A distorted molecule: calculated positions (Å), relaxed positions (Å), forces (meV/Å, ±9) and work on the way back, half of force times distance (meV); atoms in the order of the SMILES, hydrogens last

## CC#C/C=C/C=N\O

atom	x (Å)	y (Å)	z (Å)	x0 (Å)	y0 (Å)	z0 (Å)	Fx (meV/Å)	Fy (meV/Å)	Fz (meV/Å)	work (meV)
C1	-3.524	-0.083	0.921	-3.624	-0.070	0.914	-5149	1254	1907	259
C2	-2.303	-0.158	0.291	-2.325	-0.117	0.256	-2167	233	1035	11
C3	-1.256	-0.166	-0.216	-1.238	-0.150	-0.273	3720	249	-1826	88
C4	-0.035	-0.144	-0.879	0.025	-0.191	-0.921	2025	-1220	-2406	140
C5	1.185	-0.016	-0.280	1.197	0.021	-0.288	-588	-71	-1799	2
C6	2.443	-0.086	-1.025	2.448	-0.030	-1.013	1327	1040	2923	50
N7	3.651	0.163	-0.530	3.627	0.155	-0.537	-1686	-1094	-3083	35
O8	3.645	0.358	0.776	3.588	0.425	0.835	-1936	224	2058	123
H9	-3.732	-0.917	1.581	-3.733	-0.903	1.607	549	-119	636	7
H10	-3.759	0.907	1.541	-3.736	0.855	1.476	783	-2017	-1400	107
H11	-4.432	-0.250	0.254	-4.429	-0.127	0.185	1248	718	180	40
H12	-0.041	-0.425	-2.000	0.026	-0.405	-1.983	-99	591	1807	18
H13	1.160	0.241	0.732	1.220	0.236	0.769	443	189	1432	39
H14	2.463	-0.301	-2.039	2.436	-0.242	-2.074	-130	-278	-1709	23
H15	4.525	0.533	1.019	4.516	0.543	1.044	1660	299	245	-3

Sum of the work: 940 meV. Energy above the relaxed shape: 937 meV